# Geometry and vibrations (computed, gas phase, Å, at the energy minimum)

## CCC[Si@](C)(CN)c1cnc([C@@](C)(O)O[C@H](NC)C(N)=O)nn1, C13H26N6O3Si

Vibrational wavenumbers, cm⁻¹: 17, 30, 32, 40, 50, 70, 84, 96, 104, 113, 119, 130, 142, 152, 156, 163, 173, 191, 194, 201, 219, 237, 258, 267, 273, 296, 311, 320, 329, 343, 360, 364, 382, 400, 407, 455, 473, 484, 524, 561, 582, 600, 607, 626, 644, 662, 673, 697, 702, 725, 737, 778, 789, 801, 807, 832, 840, 845, 898, 919, 922, 942, 956, 967, 989, 1021, 1044, 1054, 1070, 1072, 1078, 1088, 1102, 1106, 1115, 1145, 1166, 1169, 1175, 1198, 1231, 1235, 1251, 1272, 1289, 1309, 1319, 1321, 1332, 1378, 1387, 1390, 1393, 1398, 1419, 1424, 1452, 1455, 1460, 1461, 1462, 1469, 1488, 1497, 1500, 1501, 1506, 1509, 1514, 1534, 1536, 1594, 1596, 1674, 1762, 3006, 3018, 3026, 3032, 3036, 3039, 3050, 3063, 3065, 3066, 3076, 3109, 3109, 3115, 3116, 3125, 3133, 3149, 3172, 3175, 3462, 3543, 3554, 3583, 3690, 3729
Zero-point energy: 1072.0 kJ/mol
Entropy at 298.15 K (vibrations below 60 cm^-1 counted as 60): 735.5 J/(mol K)
Rotational constants (GHz): 0.461, 0.136, 0.119

49
CCC[Si@](C)(CN)c1cnc([C@@](C)(O)O[C@H](NC)C(N)=O)nn1 C13H26N6O3Si
C -0.6176 0.9665 -5.8062
C -0.7449 -0.2375 -4.8829
C -1.3209 0.1088 -3.5034
Si -0.2967 1.3014 -2.4693
C -0.5507 3.0991 -2.8933
C 1.5085 0.7771 -2.5235
N 1.7505 -0.6070 -2.0702
C -0.8057 1.0678 -0.6628
C -1.6543 0.0817 -0.1539
N -1.7831 -0.1136 1.1507
C -1.0421 0.6907 1.9130
C -0.9660 0.3378 3.3921
C -0.9099 1.5445 4.2937
O -2.0550 -0.4607 3.7386
O 0.2684 -0.3503 3.6080
C 0.3757 -1.6771 3.1404
N 0.9362 -2.5476 4.1402
C 2.1438 -2.0134 4.7736
C 1.2013 -1.7284 1.8418
N 1.8476 -2.8941 1.6457
O 1.1926 -0.8160 1.0337
N -0.3394 1.7409 1.4971
N -0.2189 1.9262 0.1917
H 0.1079 1.6858 -5.4261
H -0.2915 0.6658 -6.8007
H -1.5731 1.4828 -5.9063
H 0.2368 -0.7025 -4.7637
H -1.3803 -0.9868 -5.3590
H -1.4386 -0.8171 -2.9309
H -2.3307 0.5167 -3.6200
H -0.1350 3.7122 -2.0930
H -0.0612 3.3750 -3.8269
H -1.6112 3.3375 -2.9854
H 2.0953 1.4470 -1.8919
H 1.9119 0.8952 -3.5336
H 1.1199 -1.2478 -2.5363
H 1.5658 -0.6832 -1.0745
H -2.2412 -0.5519 -0.8070
H -0.0175 2.1253 4.0844
H -0.8975 1.1950 5.3233
H -1.7900 2.1626 4.1327
H -2.4496 -0.7701 2.9107
H -0.6123 -2.0665 2.8868
H 0.2309 -2.7117 4.8454
H 1.9792 -1.0537 5.2635
H 2.5026 -2.7353 5.5032
H 2.9169 -1.8818 4.0178
H 2.3921 -3.0124 0.8110
H 1.8508 -3.5769 2.3820

## CC/C=N/CC(C)(C)C, C8H17N

Vibrational wavenumbers, cm⁻¹: 47, 68, 82, 172, 196, 220, 247, 267, 274, 289, 312, 344, 371, 410, 433, 505, 659, 744, 774, 897, 913, 951, 952, 957, 962, 964, 1005, 1054, 1081, 1101, 1121, 1134, 1224, 1253, 1292, 1296, 1324, 1367, 1386, 1396, 1400, 1402, 1422, 1429, 1476, 1484, 1487, 1492, 1495, 1498, 1508, 1511, 1512, 1526, 1729, 2954, 2982, 3022, 3023, 3025, 3029, 3050, 3052, 3052, 3094, 3097, 3098, 3104, 3113, 3124, 3128, 3134
Zero-point energy: 625.1 kJ/mol
Entropy at 298.15 K (vibrations below 60 cm^-1 counted as 60): 435.2 J/(mol K)
Rotational constants (GHz): 3.211, 0.763, 0.730

26
CC/C=N/CC(C)(C)C C8H17N
C 0.7052 -3.2403 -1.0973
C 1.7244 -2.1844 -1.4850
C 1.2542 -0.7765 -1.2913
N 0.0976 -0.4923 -0.8589
C -0.2273 0.9140 -0.7149
C -0.6884 1.2574 0.7062
C -1.9689 0.4984 1.0412
C 0.4049 0.8957 1.7071
C -0.9533 2.7590 0.7614
H -0.2058 -3.1313 -1.6818
H 0.4298 -3.1441 -0.0490
H 1.1100 -4.2373 -1.2614
H 2.0184 -2.2956 -2.5327
H 2.6480 -2.3088 -0.9121
H 1.9715 0.0150 -1.5482
H 0.6272 1.5536 -0.9813
H -1.0443 1.1385 -1.4056
H -2.7737 0.7774 0.3589
H -2.2909 0.7335 2.0569
H -1.8146 -0.5763 0.9637
H 0.5896 -0.1781 1.7124
H 0.1116 1.1972 2.7134
H 1.3409 1.4020 1.4620
H -0.0445 3.3263 0.5534
H -1.3107 3.0466 1.7508
H -1.7109 3.0509 0.0322

## CC/C=N\CC(C)(C)C, C8H17N

Vibrational wavenumbers, cm⁻¹: 24, 44, 113, 116, 217, 220, 229, 271, 272, 290, 326, 349, 404, 416, 451, 492, 636, 723, 787, 857, 906, 945, 951, 953, 955, 963, 1017, 1059, 1066, 1073, 1112, 1149, 1211, 1254, 1292, 1303, 1330, 1339, 1381, 1398, 1400, 1413, 1422, 1426, 1459, 1471, 1484, 1492, 1496, 1509, 1510, 1512, 1512, 1528, 1701, 2978, 3020, 3022, 3023, 3026, 3027, 3043, 3060, 3084, 3092, 3095, 3095, 3103, 3116, 3120, 3123, 3127
Zero-point energy: 624.4 kJ/mol
Entropy at 298.15 K (vibrations below 60 cm^-1 counted as 60): 436.3 J/(mol K)
Rotational constants (GHz): 3.494, 0.685, 0.662

26
CC/C=N\CC(C)(C)C C8H17N
C -3.7207 1.7755 0.1032
C -2.2873 1.3413 -0.1619
C -1.8195 0.2882 0.8069
N -0.7000 -0.3137 0.8021
C 0.2482 0.0366 -0.2464
C 1.5662 -0.7232 -0.0974
C 2.4929 -0.2949 -1.2308
C 2.2037 -0.3824 1.2459
C 1.3060 -2.2237 -0.1816
H -3.8248 2.1780 1.1104
H -4.0367 2.5436 -0.5995
H -4.4050 0.9328 0.0102
H -2.1847 0.9568 -1.1797
H -1.6110 2.1984 -0.1005
H -2.5156 0.0129 1.5996
H 0.4524 1.1143 -0.2279
H -0.1846 -0.1880 -1.2288
H 2.0562 -0.5236 -2.2047
H 2.6922 0.7775 -1.1906
H 3.4484 -0.8159 -1.1609
H 1.5412 -0.6595 2.0642
H 3.1482 -0.9152 1.3658
H 2.4087 0.6878 1.3173
H 2.2403 -2.7783 -0.0825
H 0.8578 -2.4864 -1.1420
H 0.6277 -2.5389 0.6097

## COC(=O)c1ccc([C@H](O)N2CCC[C@H](N)[C@H]2N)cn1, C13H20N4O3

Vibrational wavenumbers, cm⁻¹: 25, 30, 36, 54, 81, 104, 120, 144, 159, 178, 197, 218, 238, 262, 275, 322, 339, 346, 353, 369, 393, 412, 412, 434, 441, 489, 500, 524, 550, 588, 632, 641, 713, 724, 800, 816, 830, 850, 858, 878, 882, 893, 920, 934, 954, 967, 999, 1014, 1024, 1034, 1044, 1067, 1090, 1107, 1127, 1140, 1147, 1152, 1162, 1180, 1185, 1204, 1227, 1232, 1241, 1256, 1269, 1274, 1315, 1317, 1336, 1341, 1354, 1358, 1371, 1388, 1395, 1402, 1418, 1428, 1434, 1478, 1488, 1495, 1497, 1506, 1508, 1510, 1528, 1625, 1646, 1649, 1659, 1769, 2878, 2892, 2911, 3009, 3035, 3044, 3064, 3075, 3095, 3120, 3144, 3180, 3181, 3192, 3223, 3466, 3492, 3499, 3559, 3583
Zero-point energy: 890.7 kJ/mol
Entropy at 298.15 K (vibrations below 60 cm^-1 counted as 60): 586.8 J/(mol K)
Rotational constants (GHz): 0.904, 0.137, 0.131

40
COC(=O)c1ccc([C@H](O)N2CCC[C@H](N)[C@H]2N)cn1 C13H20N4O3
C -1.2750 -6.5096 1.9989
O -0.9569 -5.2769 1.3466
C -1.9374 -4.3773 1.3788
O -3.0057 -4.5616 1.9135
C -1.5885 -3.1000 0.6791
C -2.5509 -2.0989 0.6445
C -2.2389 -0.9097 -0.0028
C -0.9899 -0.7705 -0.5844
C -0.5818 0.4718 -1.3323
O -0.2858 0.0571 -2.6320
N 0.5630 1.1457 -0.6709
C 0.2263 1.3689 0.7415
C 1.3463 2.0506 1.5003
C 1.6399 3.4008 0.8754
C 1.9580 3.2141 -0.5967
N 2.1514 4.4624 -1.3359
C 0.8684 2.4180 -1.3306
N 1.2674 2.1645 -2.7138
C -0.1016 -1.8454 -0.5021
N -0.3788 -2.9881 0.1184
H -2.1338 -6.9771 1.5242
H -1.5003 -6.3363 3.0480
H -0.3919 -7.1283 1.8916
H -3.5078 -2.2691 1.1136
H -2.9590 -0.1034 -0.0558
H -1.4334 1.1787 -1.3384
H 0.1478 0.8189 -3.0611
H -0.6908 1.9784 0.8296
H 0.0133 0.4043 1.1936
H 2.2366 1.4192 1.4677
H 1.0551 2.1566 2.5455
H 2.4677 3.9093 1.3726
H 0.7603 4.0473 0.9683
H 2.8792 2.6314 -0.6889
H 3.0291 4.8918 -1.0765
H 1.4249 5.1229 -1.0847
H -0.0380 3.0514 -1.3711
H 2.1087 1.5958 -2.6923
H 1.5293 3.0565 -3.1176
H 0.8735 -1.7645 -0.9635

## CC(=O)NCSC(=O)Cc1ccncc1, C10H12N2O2S

Vibrational wavenumbers, cm⁻¹: 12, 17, 35, 51, 65, 72, 98, 121, 177, 219, 273, 314, 338, 384, 396, 456, 490, 507, 527, 561, 604, 628, 667, 677, 703, 714, 768, 816, 826, 865, 883, 946, 980, 989, 1004, 1008, 1020, 1056, 1060, 1093, 1110, 1141, 1201, 1233, 1244, 1256, 1271, 1289, 1309, 1334, 1371, 1405, 1445, 1446, 1477, 1481, 1495, 1530, 1534, 1612, 1644, 1722, 1760, 3055, 3068, 3107, 3130, 3132, 3165, 3174, 3175, 3177, 3194, 3199, 3633
Zero-point energy: 555.9 kJ/mol
Entropy at 298.15 K (vibrations below 60 cm^-1 counted as 60): 525.8 J/(mol K)
Rotational constants (GHz): 0.748, 0.364, 0.299

27
CC(=O)NCSC(=O)Cc1ccncc1 C10H12N2O2S
C 0.6126 2.8488 -1.7696
C 1.5666 1.6963 -1.9377
O 1.7879 1.1686 -3.0104
N 2.1748 1.2689 -0.7867
C 2.9112 0.0468 -0.7847
S 1.8528 -1.4366 -0.6691
C 1.2291 -1.1443 0.9521
O 1.5837 -0.2203 1.6495
C 0.1312 -2.1075 1.3660
C -1.1988 -1.4450 1.1167
C -1.7308 -0.5400 2.0302
C -2.9321 0.0895 1.7302
N -3.6198 -0.1159 0.6035
C -3.0999 -0.9842 -0.2666
C -1.9059 -1.6654 -0.0601
H 0.8339 3.4450 -0.8870
H 0.6534 3.4706 -2.6581
H -0.3972 2.4500 -1.6778
H 1.8160 1.5775 0.1007
H 3.4472 -0.0552 -1.7229
H 3.5935 0.0263 0.0585
H 0.2087 -3.0343 0.7992
H 0.2643 -2.3174 2.4259
H -1.2169 -0.3230 2.9563
H -3.3653 0.7942 2.4282
H -3.6650 -1.1430 -1.1758
H -1.5351 -2.3505 -0.8104